Calculated effects of one substituent (gas phase, 298.15 K, ±0.5 kcal/mol)

Bond dissociation enthalpy

substituent: molecule; product; bond dissociation enthalpy (kcal/mol)
aminomethyl: NCCCCCOS(=O)(=O)O; NCC[CH]CCOS(=O)(=O)O + [H]; 92.3
phenyl: O=S(=O)(O)OCCCCc1ccccc1; O=S(=O)(O)OCC[CH]Cc1ccccc1 + [H]; 97.7
methylsulfonyl: CS(=O)(=O)CCCCOS(=O)(=O)O; CS(=O)(=O)C[CH]CCOS(=O)(=O)O + [H]; 97.9
carbamoyl: NC(=O)CCCCOS(=O)(=O)O; NC(=O)C[CH]CCOS(=O)(=O)O + [H]; 97.9
bromo: O=S(=O)(O)OCCCCBr; O=S(=O)(O)OCC[CH]CBr + [H]; 98.3
acetyl: CC(=O)CCCCOS(=O)(=O)O; CC(=O)C[CH]CCOS(=O)(=O)O + [H]; 98.7
H: CCCCOS(=O)(=O)O; C[CH]CCOS(=O)(=O)O + [H]; 99.3
cyano: N#CCCCCOS(=O)(=O)O; N#CC[CH]CCOS(=O)(=O)O + [H]; 99.4

Proton affinity

substituent: molecule; product; proton affinity (kcal/mol)
H: N#CC(=O)C=O; N#CC(=O)C=[OH+]; 158.3
cyanomethyl: N#CCC(=O)C(=O)C#N; N#CCC(=[OH+])C(=O)C#N; 160.3
carboxy: N#CC(=O)C(=O)C(=O)O; N#CC(=O)C(=[OH+])C(=O)O; 162.2
trifluoromethoxy: N#CC(=O)C(=O)OC(F)(F)F; N#CC(=O)C(=[OH+])OC(F)(F)F; 162.7
silyl: N#CC(=O)C(=O)[SiH3]; N#CC(=O)C(=[OH+])[SiH3]; 172.0
methylthio: CSC(=O)C(=O)C#N; CSC(=[OH+])C(=O)C#N; 183.8
2-furyl: N#CC(=O)C(=O)c1ccco1; N#CC(=O)C(=[OH+])c1ccco1; 194.0